Reaction energies, computed (isolated molecules, 298.15 K, machine-learned potential, ±0.6 kcal/mol):

reaction: type; heat of reaction (kcal/mol); ΔG (kcal/mol)
- CC(C)CSCO + OO (hydrogen peroxide) -> CC(C)CS(=O)CO + O (water): oxidation of the sulfur atom with hydrogen peroxide; -52.5; -50.7
- CC(C)CSCO + ClCl (chlorine) -> CC(C)(Cl)CSCO + Cl (hydrogen chloride): chlorination of a saturated carbon; -32.8; -31.7
- CC(C)CSC[N+](=O)[O-] + C (methane) -> CCC (propane) + CCSC[N+](=O)[O-]: exchange of groups with methane; 4.7; 2.6
- CC(C)CSC[N+](=O)[O-] + C (methane) -> CC(C)C (isobutane) + CSC[N+](=O)[O-]: exchange of groups with methane; 3.7; 1.8